A distorted molecule: calculated positions (Å) and forces (eV/Å, ±0.009); atoms in the order of the SMILES, hydrogens last

## C=C/C=C\C=C\F

Energy above the relaxed shape: 6.79 eV

atom x y z Fx Fy Fz
C1 -0.29 0.99 -2.89 -7.19 -13.23 12.09
C2 -0.06 0.60 -1.39 0.47 2.30 -6.08
C3 -0.79 -0.56 -0.85 20.21 12.13 12.96
C4 -0.54 -0.71 0.55 0.35 -1.05 -0.86
C5 0.49 -0.05 1.55 -3.62 4.39 -17.45
C6 0.66 -0.41 2.65 3.52 -5.15 15.28
F7 1.66 0.20 3.47 -1.62 -0.94 -1.12
H8 0.11 1.66 -3.28 5.96 10.11 -6.12
H9 -1.18 0.36 -3.26 1.76 1.39 -0.08
H10 0.79 1.24 -0.84 -2.25 -1.97 -1.10
H11 -1.47 -0.89 -1.16 -17.52 -9.16 -8.93
H12 -1.05 -1.61 0.91 -0.11 0.27 0.67
H13 1.05 0.74 1.03 -0.28 -0.34 0.99
H14 0.24 -1.32 3.14 0.32 1.25 -0.24